**Conformers (computed, gas phase, atoms numbered as in the SMILES, hydrogens last, machine-learned potential, ±0.004 eV)**

**C[S@](=O)/C=C/C=C\c1ccc(C(F)(F)F)cc1**

conformer: shape, energy above the lowest (eV)
1: C1-S2-C4-C5 121°; C4-C5-C6-C7 174°; C6-C7-C8-C9 -38°; C10-C11-C12-F13 -111°, 0.000
2: C1-S2-C4-C5 117°; C4-C5-C6-C7 -176°; C6-C7-C8-C9 -144°; C10-C11-C12-F13 167°, 0.002
3: C1-S2-C4-C5 -120°; C4-C5-C6-C7 175°; C6-C7-C8-C9 141°; C10-C11-C12-F13 71°, 0.075
4: C1-S2-C4-C5 -121°; C4-C5-C6-C7 175°; C6-C7-C8-C9 141°; C10-C11-C12-F13 8°, 0.076
5: C1-S2-C4-C5 119°; C4-C5-C6-C7 40°; C6-C7-C8-C9 51°; C10-C11-C12-F13 -84°, 0.124

**C[S@](=O)/C=C/C=C/c1cccs1**

1: C1-S2-C4-C5 118°; C4-C5-C6-C7 179°; C6-C7-C8-C9 -179°, 0.000
2: C1-S2-C4-C5 118°; C4-C5-C6-C7 179°; C6-C7-C8-C9 2°, 0.052
3: C1-S2-C4-C5 -121°; C4-C5-C6-C7 -179°; C6-C7-C8-C9 179°, 0.067
4: C1-S2-C4-C5 -121°; C4-C5-C6-C7 -179°; C6-C7-C8-C9 1°, 0.115
5: C1-S2-C4-C5 118°; C4-C5-C6-C7 -27°; C6-C7-C8-C9 176°, 0.138

**C[S@](=O)/C=C/C=C\c1cccs1**

1: C1-S2-C4-C5 120°; C4-C5-C6-C7 171°; C6-C7-C8-C9 -29°, 0.000
2: C1-S2-C4-C5 116°; C4-C5-C6-C7 -172°; C6-C7-C8-C9 28°, 0.003
3: C1-S2-C4-C5 -122°; C4-C5-C6-C7 173°; C6-C7-C8-C9 -35°, 0.072
4: C1-S2-C4-C5 121°; C4-C5-C6-C7 -53°; C6-C7-C8-C9 179°, 0.147

**C[S@](=O)/C=C\C=C\c1cccs1**

1: C1-S2-C4-C5 119°; C4-C5-C6-C7 -179°; C6-C7-C8-C9 178°, 0.000
2: C1-S2-C4-C5 -114°; C4-C5-C6-C7 178°; C6-C7-C8-C9 178°, 0.003
3: C1-S2-C4-C5 121°; C4-C5-C6-C7 -179°; C6-C7-C8-C9 2°, 0.027
4: C1-S2-C4-C5 -118°; C4-C5-C6-C7 177°; C6-C7-C8-C9 -8°, 0.047

**CS/C=C/C=C\C(=O)O**

1: C1-S2-C3-C4 0°; C3-C4-C5-C6 180°; C5-C6-C7-O8 1°; C6-C7-O9-H17 180°, 0.000
2: C1-S2-C3-C4 0°; C3-C4-C5-C6 180°; C5-C6-C7-O8 -179°; C6-C7-O9-H17 -180°, 0.082
3: C1-S2-C3-C4 -179°; C3-C4-C5-C6 180°; C5-C6-C7-O8 0°; C6-C7-O9-H17 180°, 0.113
4: C1-S2-C3-C4 -180°; C3-C4-C5-C6 -180°; C5-C6-C7-O8 -180°; C6-C7-O9-H17 -180°, 0.173
5: C1-S2-C3-C4 178°; C3-C4-C5-C6 0°; C5-C6-C7-O8 1°; C6-C7-O9-H17 -180°, 0.290

**CS/C=C\C=C/C(=O)O**

1: C1-S2-C3-C4 -162°; C3-C4-C5-C6 -174°; C5-C6-C7-O8 0°; C6-C7-O9-H17 -180°, 0.000
2: C1-S2-C3-C4 -180°; C3-C4-C5-C6 -180°; C5-C6-C7-O8 0°; C6-C7-O9-H17 180°, 0.001
3: C1-S2-C3-C4 161°; C3-C4-C5-C6 174°; C5-C6-C7-O8 178°; C6-C7-O9-H17 -180°, 0.064
4: C1-S2-C3-C4 180°; C3-C4-C5-C6 179°; C5-C6-C7-O8 -180°; C6-C7-O9-H17 180°, 0.065
5: C1-S2-C3-C4 172°; C3-C4-C5-C6 178°; C5-C6-C7-O8 0°; C6-C7-O9-H17 0°, 0.226